**Electron affinities of radicals, calculated (gas phase, 298.15 K, from a machine-learned potential, ±0.5 kcal/mol)**

radical: anion; electron affinity (kcal/mol)
C[CH]C(=O)N(C)CF: C[CH-]C(=O)N(C)CF; 37.7